Isomers, calculated (isolated molecules, 298.15 K)

C12H23N3OS2 (±1.2 kJ/mol):

isomer                                               enthalpy above the lowest of these (kJ/mol)
CO[C@@H]([C@H]1[C@@H]2CSC[C@@H]2C[C@@H]1NN)N1CCCS1   0.0
CO[C@@H]([C@@H]1[C@@H]2CSC[C@@H]2C[C@@H]1NN)N1CCCS1  5.9
CO[C@@H]([C@@H]1[C@H]2CSC[C@@H]2C[C@H]1NN)N1CCCS1    22.9
CO[C@@H]([C@@H]1[C@@H]2CSC[C@H]2C[C@H]1NN)N1CCCS1    30.0

C6H9ClO (±0.8 kJ/mol):

isomer               enthalpy above the lowest of these (kJ/mol)
ClC/C=C/C[C@@H]1CO1  0.0
ClC/C=C\C[C@@H]1CO1  4.2

C8H12O (±1.7 kJ/mol):

isomer                        enthalpy above the lowest of these (kJ/mol)
C=C[C@@H]1C[C@H]1CC(C)=O      0.0
C#C/C=C/OCC(C)C               102.1
C=C[C@@H]1CC[C@H]1[C@@H]1CO1  109.0

C6H9ClO5 (±2 kJ/mol):

isomer               enthalpy above the lowest of these (kJ/mol)
O=C(O)CCOC(=O)OCCCl  0.0
COC(=O)COC(=O)OCCCl  54.2

C2H4ClNS (±0.6 kJ/mol):

isomer              enthalpy above the lowest of these (kJ/mol)
S[C@@H]1N[C@H]1Cl   0.0
S[C@@H]1N[C@@H]1Cl  4.2

C5H12N4OSi (±2 kJ/mol):

isomer                     enthalpy above the lowest of these (kJ/mol)
C[Si](C)(C)OCn1ncnn1       0.0
CC[Si](C)(C)n1nnc(O)n1     18.4
C[Si](C)(CN)c1nnoc1N       120.7
C[Si](C)(C)COc1nnn[nH]1    143.0
C[Si](C)(C)N(O)c1cn[nH]n1  155.6

C12H25NOSi (±1 kJ/mol):

isomer                                      enthalpy above the lowest of these (kJ/mol)
C[Si](C)(C)[C@@]12CCC[C@@H]1NC[C@@H](CO)C2  0.0
C[Si](C)(C)[C@@]12CCC[C@@H]1NC[C@H](CO)C2   10.1
C[Si](C)(C)[C@@]12CCC[C@H]1NC[C@H](CO)C2    14.5
C[Si](C)(C)[C@@]12CCC[C@H]1NC[C@@H](CO)C2   37.5

C7H11NO (±1.7 kJ/mol):

isomer           enthalpy above the lowest of these (kJ/mol)
CC(=O)CCCCC#N    0.0
C#CCCCNC(C)=O    108.4
CC#CC/C(CO)=N\C  210.5